# Reaction thermochemistry, calculated (gas phase, 298.15 K, ±1.8 to 4 kJ/mol)

| reaction | type | reaction enthalpy (kJ/mol) |
| --- | --- | --- |
| COC(=O)c1ccc2cc(CN)oc2c1 + ClCl (chlorine) ⇌ COC(=O)c1cc(Cl)c2cc(CN)oc2c1 + Cl (hydrogen chloride) | chlorination of the aromatic ring | -122.4 |
| CC(=O)Nc1[nH]c(NO)nc1Cl + ClCl (chlorine) ⇌ O=C(CCl)Nc1[nH]c(NO)nc1Cl + Cl (hydrogen chloride) | chlorination of a saturated carbon | -108.9 |
| CS(=O)C1C=C1 + [H][H] (hydrogen) ⇌ CS(=O)C1CC1 (methylsulfinylcyclopropane) | hydrogenation of the C=C bond | -230.0 |
| COC(N)C(=O)NCCc1ccccc1 + O[N+](=O)[O-] (nitric acid) ⇌ COC(N)C(=O)NCCc1ccc([N+](=O)[O-])cc1 + O (water) | nitration of the aromatic ring with nitric acid | -132.1 |
| Cc1ccc2cccc(CN)c2c1 + ClCl (chlorine) ⇌ Cc1ccc2cccc(C(N)Cl)c2c1 + Cl (hydrogen chloride) | chlorination of a saturated carbon | -139.2 |
| CSCc1ccc(Cl)cc1 + ClCl (chlorine) ⇌ CSC(Cl)c1ccc(Cl)cc1 + Cl (hydrogen chloride) | chlorination of a saturated carbon | -117.2 |
| N#CCOC=O + C (methane) ⇌ CC#N (acetonitrile) + COC=O (methyl formate) | exchange of groups with methane | -15.4 |
| FC(F)CC=C=Cc1cccs1 + Br (hydrogen bromide) ⇌ FC(F)CC(Br)C=Cc1cccs1 | addition of hydrogen bromide to the C=C bond | -119.7 |